# Geometry and vibrations of O=C(C1CCCCC1)C1(/C=C/c2ccccc2)CCC1, C19H24O, calculated (isolated molecules, Å, at the energy minimum)

44
O=C(C1CCCCC1)C1(/C=C/c2ccccc2)CCC1 C19H24O
H -1.53 -1.82 -4.03
H 1.76 1.47 0.24
C -0.51 4.69 1.38
C 1.26 0.69 0.80
C -1.73 -2.79 -2.12
C 1.52 -1.78 1.69
C 1.85 -0.67 0.64
H 1.28 -1.33 2.65
C -2.36 3.59 2.44
H -0.03 5.60 1.03
H -3.16 -1.74 -3.37
C -1.76 4.76 1.98
H -0.31 0.16 2.08
C 1.52 -1.20 -0.76
C 3.00 -2.22 1.61
H 3.48 -2.48 2.55
H 1.12 3.45 0.78
C 3.34 -0.86 0.98
H 4.03 -0.85 0.13
C -0.27 -2.69 -1.70
H -0.55 -1.16 -0.21
C 0.18 0.97 1.54
H 0.33 -0.33 -2.99
H -2.37 -2.70 -1.23
H 0.75 -2.51 1.43
H 3.66 -0.13 1.73
H -2.17 1.46 2.66
C 0.14 3.47 1.24
H -2.01 0.47 -3.25
H -1.93 -3.77 -2.56
C -0.31 -0.21 -2.12
H -0.10 0.77 -1.69
H -2.41 -0.12 -1.65
H -2.26 5.71 2.09
O 2.38 -1.52 -1.54
C -1.70 2.37 2.30
C -2.10 -1.68 -3.10
C 0.05 -1.32 -1.11
H -0.03 -3.47 -0.97
H 0.38 -2.85 -2.56
H 3.14 -3.03 0.90
H -3.33 3.63 2.92
C -0.45 2.29 1.69
C -1.78 -0.31 -2.53

Vibrational wavenumbers, cm⁻¹: 14, 21, 35, 49, 74, 96, 105, 119, 169, 193, 199, 228, 241, 254, 289, 294, 332, 360, 394, 408, 439, 449, 480, 509, 528, 564, 627, 629, 681, 702, 745, 757, 780, 796, 802, 813, 844, 852, 855, 868, 887, 903, 903, 911, 929, 945, 949, 982, 987, 992, 1006, 1010, 1017, 1049, 1053, 1056, 1064, 1070, 1093, 1099, 1115, 1121, 1169, 1173, 1195, 1200, 1201, 1207, 1220, 1238, 1259, 1264, 1279, 1285, 1291, 1295, 1302, 1308, 1330, 1335, 1345, 1352, 1365, 1366, 1376, 1389, 1391, 1405, 1472, 1484, 1486, 1488, 1490, 1493, 1498, 1509, 1511, 1532, 1626, 1650, 1695, 1754, 3015, 3017, 3024, 3026, 3031, 3035, 3055, 3072, 3072, 3075, 3077, 3078, 3080, 3086, 3110, 3134, 3135, 3140, 3148, 3170, 3180, 3190, 3197, 3208
Zero-point energy: 242.0 kcal/mol
Entropy at 298.15 K (vibrations below 60 cm^-1 counted as 60): 580.7 J/(mol K)
Rotational constants (GHz): 0.426, 0.221, 0.167